Computed conformers (isolated molecules, atoms numbered as in the SMILES, hydrogens last, ±0.1 kcal/mol):

**CP(C)/C=C/c1cccc(CCl)c1**

| conformer | shape | ΔE (kcal/mol) |
| --- | --- | --- |
| 1 | C1-P2-C4-C5 -131°; C4-C5-C6-C7 176°; C9-C10-C11-Cl12 92° | 0.00 |
| 2 | C1-P2-C4-C5 129°; C4-C5-C6-C7 176°; C9-C10-C11-Cl12 77° | 0.02 |
| 3 | C1-P2-C4-C5 132°; C4-C5-C6-C7 -5°; C9-C10-C11-Cl12 -92° | 0.04 |
| 4 | C1-P2-C4-C5 -20°; C4-C5-C6-C7 12°; C9-C10-C11-Cl12 89° | 0.27 |
| 5 | C1-P2-C4-C5 125°; C4-C5-C6-C7 -168°; C9-C10-C11-Cl12 86° | 0.41 |

**CP(C)/C=C\c1cccc(CCl)c1**

| conformer | shape | ΔE (kcal/mol) |
| --- | --- | --- |
| 1 | C1-P2-C4-C5 159°; C4-C5-C6-C7 -153°; C9-C10-C11-Cl12 93° | 0.00 |
| 2 | C1-P2-C4-C5 -58°; C4-C5-C6-C7 149°; C9-C10-C11-Cl12 81° | 0.52 |
| 3 | C1-P2-C4-C5 -161°; C4-C5-C6-C7 -28°; C9-C10-C11-Cl12 90° | 0.57 |
| 4 | C1-P2-C4-C5 162°; C4-C5-C6-C7 28°; C9-C10-C11-Cl12 91° | 0.64 |
| 5 | C1-P2-C4-C5 111°; C4-C5-C6-C7 146°; C9-C10-C11-Cl12 89° | 0.76 |

**CP(C)/C=C/c1cccc(F)c1**

| conformer | shape | ΔE (kcal/mol) |
| --- | --- | --- |
| 1 | C1-P2-C4-C5 -130°; C4-C5-C6-C7 -178° | 0.00 |
| 2 | C1-P2-C4-C5 121°; C4-C5-C6-C7 -14° | 0.37 |

**CP(C)/C=C\c1cccc(F)c1**

| conformer | shape | ΔE (kcal/mol) |
| --- | --- | --- |
| 1 | C1-P2-C4-C5 61°; C4-C5-C6-C7 29° | 0.00 |
| 2 | C1-P2-C4-C5 60°; C4-C5-C6-C7 -151° | 0.01 |
| 3 | C1-P2-C4-C5 159°; C4-C5-C6-C7 33° | 0.02 |
| 4 | C1-P2-C4-C5 -146°; C4-C5-C6-C7 148° | 0.58 |

**CP(C)c1cccc(/C=C/C#N)c1**

| conformer | shape | ΔE (kcal/mol) |
| --- | --- | --- |
| 1 | C1-P2-C4-C5 52°; C7-C8-C9-C10 -178° | 0.00 |
| 2 | C1-P2-C4-C5 132°; C7-C8-C9-C10 0° | 0.10 |
| 3 | C1-P2-C4-C5 51°; C7-C8-C9-C10 3° | 0.16 |
| 4 | C1-P2-C4-C5 124°; C7-C8-C9-C10 172° | 0.25 |
| 5 | C1-P2-C4-C5 -107°; C7-C8-C9-C10 -174° | 0.26 |

**CP(C)c1cccc(/C=C\C#N)c1**

| conformer | shape | ΔE (kcal/mol) |
| --- | --- | --- |
| 1 | C1-P2-C4-C5 -133°; C7-C8-C9-C10 167° | 0.00 |
| 2 | C1-P2-C4-C5 143°; C7-C8-C9-C10 -169° | 0.42 |
| 3 | C1-P2-C4-C5 50°; C7-C8-C9-C10 3° | 0.65 |
| 4 | C1-P2-C4-C5 -7°; C7-C8-C9-C10 6° | 0.83 |
| 5 | C1-P2-C4-C5 -123°; C7-C8-C9-C10 1° | 0.85 |